## Bond lengths and angles, calculated (gas phase, atoms numbered as in the SMILES, hydrogens last)

### CC(C)C1CC1

| bond | length (Å) |
| --- | --- |
| C1-C2 | 1.524 |
| C2-C3 | 1.524 |
| C2-C4 | 1.508 |
| C4-C5 | 1.500 |
| C5-C6 | 1.507 |
| C6-C4 | 1.500 |

| angle | value (degrees) |
| --- | --- |
| C1-C2-C3 | 111.0 |
| C1-C2-C4 | 110.7 |
| C3-C2-C4 | 110.7 |
| C2-C4-C5 | 119.8 |
| C2-C4-C6 | 119.7 |
| C5-C4-C6 | 60.3 |
| C4-C5-C6 | 59.8 |
| C5-C6-C4 | 59.8 |

### C[C@H](N[C@]12CCC[C@]13OC[C@@H]3C2)[C@@H]1OCN[C@@H]1Cl

| bond | length (Å) |
| --- | --- |
| C1-C2 | 1.527 |
| C2-N3 | 1.459 |
| N3-C4 | 1.444 |
| C4-C5 | 1.537 |
| C5-C6 | 1.535 |
| C6-C7 | 1.532 |
| C7-C8 | 1.500 |
| C8-O9 | 1.421 |
| O9-C10 | 1.456 |
| C10-C11 | 1.540 |
| C11-C12 | 1.537 |
| C2-C13 | 1.518 |
| C13-O14 | 1.424 |
| O14-C15 | 1.416 |
| C15-N16 | 1.460 |
| N16-C17 | 1.414 |
| C17-Cl18 | 1.846 |
| C8-C4 | 1.582 |
| C17-C13 | 1.519 |
| C12-C4 | 1.555 |
| C11-C8 | 1.540 |

| angle | value (degrees) |
| --- | --- |
| C1-C2-N3 | 116.0 |
| C1-C2-C13 | 109.8 |
| N3-C2-C13 | 105.5 |
| C2-N3-C4 | 118.2 |
| N3-C4-C5 | 119.0 |
| N3-C4-C8 | 112.9 |
| N3-C4-C12 | 112.9 |
| C5-C4-C8 | 103.5 |
| C5-C4-C12 | 115.1 |
| C8-C4-C12 | 88.9 |
| C4-C5-C6 | 105.1 |
| C5-C6-C7 | 104.0 |
| C6-C7-C8 | 102.3 |
| C7-C8-O9 | 119.4 |

### c1cc(CN[C@H]2CC[C@H]3CCSC[C@H]32)ncn1

| bond | length (Å) |
| --- | --- |
| C1:C2 | 1.387 |
| C2:C3 | 1.389 |
| C3-C4 | 1.512 |
| C4-N5 | 1.453 |
| N5-C6 | 1.456 |
| C6-C7 | 1.534 |
| C7-C8 | 1.544 |
| C8-C9 | 1.540 |
| C9-C10 | 1.525 |
| C10-C11 | 1.522 |
| C11-S12 | 1.805 |
| S12-C13 | 1.805 |
| C13-C14 | 1.523 |
| C3:N15 | 1.338 |
| N15:C16 | 1.331 |
| C16:N17 | 1.333 |
| N17:C1 | 1.334 |
| C14-C6 | 1.535 |
| C14-C9 | 1.536 |

| angle | value (degrees) |
| --- | --- |
| C2-C1-N17 | 122.4 |
| C1-C2-C3 | 117.3 |
| C2-C3-C4 | 122.7 |
| C2-C3-N15 | 121.0 |
| C4-C3-N15 | 116.3 |
| C3-C4-N5 | 114.4 |
| C4-N5-C6 | 113.2 |
| N5-C6-C7 | 111.7 |
| N5-C6-C14 | 114.0 |
| C7-C6-C14 | 104.2 |
| C6-C7-C8 | 105.5 |
| C7-C8-C9 | 105.5 |
| C8-C9-C10 | 115.3 |
| C8-C9-C14 | 103.8 |

### C=CCO/C=C/COC

| bond | length (Å) |
| --- | --- |
| C1=C2 | 1.330 |
| C2-C3 | 1.490 |
| C3-O4 | 1.423 |
| O4-C5 | 1.351 |
| C5=C6 | 1.336 |
| C6-C7 | 1.495 |
| C7-O8 | 1.419 |
| O8-C9 | 1.410 |

| angle | value (degrees) |
| --- | --- |
| C1-C2-C3 | 123.2 |
| C2-C3-O4 | 107.9 |
| C3-O4-C5 | 115.8 |
| O4-C5-C6 | 128.3 |
| C5-C6-C7 | 120.8 |
| C6-C7-O8 | 113.2 |
| C7-O8-C9 | 112.4 |

### C=CCO/C=C\COC

| bond | length (Å) |
| --- | --- |
| C1=C2 | 1.330 |
| C2-C3 | 1.498 |
| C3-O4 | 1.416 |
| O4-C5 | 1.362 |
| C5=C6 | 1.333 |
| C6-C7 | 1.496 |
| C7-O8 | 1.420 |
| O8-C9 | 1.409 |

| angle | value (degrees) |
| --- | --- |
| C1-C2-C3 | 124.7 |
| C2-C3-O4 | 113.7 |
| C3-O4-C5 | 114.5 |
| O4-C5-C6 | 122.3 |
| C5-C6-C7 | 124.5 |
| C6-C7-O8 | 112.8 |
| C7-O8-C9 | 112.1 |

### C1C[C@H]2CCC[C@H]2[C@H](CO[C@@H]2CCC[C@@H]3CCC[C@H]4CC[C@H]4[C@@H]32)C1

| bond | length (Å) |
| --- | --- |
| C1-C2 | 1.524 |
| C2-C3 | 1.524 |
| C3-C4 | 1.539 |
| C4-C5 | 1.547 |
| C5-C6 | 1.541 |
| C6-C7 | 1.530 |
| C7-C8 | 1.534 |
| C8-C9 | 1.520 |
| C9-O10 | 1.414 |
| O10-C11 | 1.418 |
| C11-C12 | 1.520 |
| C12-C13 | 1.526 |
| C13-C14 | 1.527 |
| C14-C15 | 1.530 |
| C15-C16 | 1.536 |
| C16-C17 | 1.526 |
| C17-C18 | 1.523 |
| C18-C19 | 1.527 |
| C19-C20 | 1.552 |
| C20-C21 | 1.541 |
| C21-C22 | 1.545 |
| C22-C23 | 1.540 |
| C8-C24 | 1.528 |
| C24-C1 | 1.523 |
| C7-C3 | 1.537 |
| C23-C11 | 1.539 |
| C23-C15 | 1.534 |
| C22-C19 | 1.573 |

| angle | value (degrees) |
| --- | --- |
| C2-C1-C24 | 110.6 |
| C1-C2-C3 | 112.4 |
| C2-C3-C4 | 115.3 |
| C2-C3-C7 | 114.4 |
| C4-C3-C7 | 103.9 |
| C3-C4-C5 | 105.7 |
| C4-C5-C6 | 105.5 |
| C5-C6-C7 | 104.6 |
| C6-C7-C8 | 113.0 |
| C6-C7-C3 | 101.4 |
| C8-C7-C3 | 111.8 |
| C7-C8-C9 | 112.2 |
| C7-C8-C24 | 111.0 |
| C9-C8-C24 | 111.1 |